**Bond lengths and angles of O=C(/C=C(\O)B(O)O)C[C@H]1CO1, calculated (gas phase, atoms numbered as in the SMILES, hydrogens last)**

bond: length (Å)
O1=C2: 1.237
C2-C3: 1.449
C3=C4: 1.358
C4-O5: 1.343
C4-B6: 1.579
B6-O7: 1.353
B6-O8: 1.355
C2-C9: 1.511
C9-C10: 1.506
C10-C11: 1.461
C11-O12: 1.431
O12-C10: 1.428
C3-H13: 1.079
O5-H14: 0.988
O7-H15: 0.959
O8-H16: 0.961
C9-H17: 1.089
C9-H18: 1.091
C10-H19: 1.085
C11-H20: 1.083
C11-H21: 1.082

angle: value (degrees)
O1-C2-C3: 121.9
O1-C2-C9: 119.8
C3-C2-C9: 118.3
C2-C3-C4: 121.1
C3-C4-O5: 122.5
C3-C4-B6: 124.5
O5-C4-B6: 113.0
C4-B6-O7: 119.1
C4-B6-O8: 119.5
O7-B6-O8: 121.4
C2-C9-C10: 110.8
C9-C10-C11: 121.4
C9-C10-O12: 116.1
C11-C10-O12: 59.4